Computed reaction enthalpies from bond strengths (isolated molecules, 298.15 K, bond dissociation enthalpies in kJ/mol, ±1.8 kJ/mol):

C#C[Si](C)(C)C (trimethylsilylacetylene) + C (methane) → C[Si](C)(C)C + C#C (acetylene): ΔH 49.3 kJ/mol
  broken: Si-C in C#C[Si](C)(C)C (trimethylsilylacetylene) 557.6, C-H in C (methane) 438.0
  formed: Si-C in C[Si](C)(C)C 389.1, C-H in C#C (acetylene) 557.2